Conformers of COc1ccc(CC(O)(C#N)C#N)cc1, calculated (isolated molecules, atoms numbered as in the SMILES, hydrogens last, machine-learned potential, ±0.4 kJ/mol)

conformer	shape	relative energy (kJ/mol)
1	C1-O2-C3-C4 -1°; C5-C6-C7-C8 -87°; C6-C7-C8-O9 -56°; C7-C8-O9-H23 50°	0.0
2	C1-O2-C3-C4 179°; C5-C6-C7-C8 -89°; C6-C7-C8-O9 180°; C7-C8-O9-H23 -180°	1.0
3	C1-O2-C3-C4 -180°; C5-C6-C7-C8 -84°; C6-C7-C8-O9 64°; C7-C8-O9-H23 -177°	3.8